Geometry, calculated (gas phase, Å, at the energy minimum):

39
C16H21NS
C 2.6225 0.3436 -1.3923
H 0.2359 -0.8717 2.6906
C 0.2248 4.8528 -2.8417
H 4.5109 0.4577 -2.3931
C -1.7916 -2.6526 3.3284
C -0.7370 -1.3748 0.8566
H -1.7189 -4.4586 2.1397
H -0.8723 -2.9055 3.8656
C -1.9579 -1.0248 0.1153
C -2.9421 -0.7114 -0.5093
H -0.5166 4.1230 -3.1596
C 1.1575 2.2294 -1.7447
H 0.2145 2.7158 -1.5371
C -1.8096 -3.3823 1.9894
N 0.4362 0.4471 -0.3081
S 1.8737 4.3752 -3.3637
C 0.4797 -0.9611 0.0197
H -0.4958 0.7472 -0.5557
H 0.2804 -3.1290 1.5376
H 0.5256 -1.5896 -0.8799
H -1.7972 -0.6265 4.0853
C -0.6867 -2.8957 1.0811
C 1.4070 0.9819 -1.1500
H 1.3737 -1.1642 0.6129
H 0.1755 4.9961 -1.7647
H 2.8381 -0.6191 -0.9546
H -0.7833 0.4169 2.0669
H -2.7681 -3.2077 1.4947
C -0.7293 -0.6601 2.2199
H -0.7238 -3.4034 0.1160
C -1.8550 -1.1426 3.1262
C 3.3255 2.1820 -2.8042
H 4.0645 2.6446 -3.4433
H 0.0233 5.7997 -3.3366
H -2.8157 -0.8760 2.6783
C 2.1016 2.8238 -2.5674
H -2.6239 -2.9858 3.9496
C 3.5689 0.9569 -2.2124
H -3.8149 -0.4511 -1.0554
SMILES: C#CC1(CNc2cccc(SC)c2)CCCCC1

30
C13H14N2O
O -0.3527 -0.2362 -2.9220
H 2.1490 -2.8711 -1.5107
H -1.5857 -0.3905 1.3800
H 0.3432 2.2660 0.8465
C 1.1220 -0.2385 1.0996
H 0.3690 -1.9838 -4.4538
C 2.0233 -1.2337 1.4249
C -1.8125 2.9260 2.2390
C 0.8598 -2.1737 -3.5050
H 2.4320 -1.2651 2.4255
C 1.8577 -2.1309 -0.7806
C 0.5615 -0.1599 -0.1901
H -2.5100 0.3527 2.7834
N -0.3426 0.8168 -0.5021
C -0.5676 1.9759 0.3194
H 0.8309 0.4780 1.8528
C 0.4231 -1.1044 -2.5323
C 0.9444 -1.1335 -1.1532
C -1.6950 1.8072 1.3315
H 0.5864 -3.1641 -3.1435
N -2.9689 1.2321 0.8683
C 2.4009 -2.1946 0.4877
C -2.1175 0.4592 1.7831
C -1.8488 3.8703 2.9874
H 3.1011 -2.9743 0.7465
H -0.5898 0.8469 -1.4814
H -2.8135 0.8751 -0.0714
H -0.8339 2.8064 -0.3352
H -1.9058 4.6974 3.6501
H 1.9398 -2.1557 -3.6444
SMILES: C#C[C@@]1(CNc2ccccc2C(C)=O)CN1